Computed conformers (isolated molecules, atoms numbered as in the SMILES, hydrogens last, machine-learned potential, ±0.1 kcal/mol)

C=C(C)/N=C/C=C/[Si](C)(C)C

conformer: shape | ΔE (kcal/mol)
1: C1-C2-N4-C5 -54°; N4-C5-C6-C7 -180°; C6-C7-Si8-C9 -122° | 0.00
2: C1-C2-N4-C5 -54°; N4-C5-C6-C7 -2°; C6-C7-Si8-C9 121° | 2.71

C=C(C)/N=C\C=C\[Si](C)(C)C

1: C1-C2-N4-C5 72°; N4-C5-C6-C7 -179°; C6-C7-Si8-C9 1° | 0.00
2: C1-C2-N4-C5 69°; N4-C5-C6-C7 -178°; C6-C7-Si8-C9 0° | 0.00
3: C1-C2-N4-C5 109°; N4-C5-C6-C7 -18°; C6-C7-Si8-C9 -121° | 4.72

C=C(C)[C@H](N)CC=O

1: C1-C2-C4-N5 -122°; C2-C4-N5-H15 56°; C2-C4-C6-C7 -173°; C4-C6-C7-O8 -2° | 0.00
2: C1-C2-C4-N5 11°; C2-C4-N5-H15 52°; C2-C4-C6-C7 -177°; C4-C6-C7-O8 -139° | 1.50
3: C1-C2-C4-N5 -113°; C2-C4-N5-H15 52°; C2-C4-C6-C7 -55°; C4-C6-C7-O8 123° | 1.75
4: C1-C2-C4-N5 -119°; C2-C4-N5-H15 -180°; C2-C4-C6-C7 -57°; C4-C6-C7-O8 -109° | 2.16
5: C1-C2-C4-N5 -116°; C2-C4-N5-H15 57°; C2-C4-C6-C7 -166°; C4-C6-C7-O8 131° | 2.33

NCn1cnnc1Cl

1: H9-N1-C2-N3 58°; N1-C2-N3-C4 -101° | 0.00
2: H9-N1-C2-N3 -75°; N1-C2-N3-C4 -77° | 2.24
3: H9-N1-C2-N3 -157°; N1-C2-N3-C4 -99° | 2.75

CO[C@](O)(Cc1ccc(C(F)(F)F)cc1)B(O)O

1: C1-O2-C3-O4 -67°; O2-C3-O4-H22 -63°; O2-C3-C5-C6 64°; C3-C5-C6-C7 -85°; C8-C9-C10-F11 -88°; hydrogen bond O17-H···O4 2.13 Å | 0.00
2: C1-O2-C3-O4 -69°; O2-C3-O4-H22 -55°; O2-C3-C5-C6 -178°; C3-C5-C6-C7 93°; C8-C9-C10-F11 -141°; hydrogen bond O18-H···O4 2.15 Å | 0.89
3: C1-O2-C3-O4 -58°; O2-C3-O4-H22 -68°; O2-C3-C5-C6 67°; C3-C5-C6-C7 -84°; C8-C9-C10-F11 -87°; hydrogen bond O17-H···O4 2.21 Å | 1.18

Nc1ccc(CSCc2ccc(Cl)cc2)cc1

1: H18-N1-C2-C3 156°; C4-C5-C6-S7 56°; C5-C6-S7-C8 60°; C6-S7-C8-C9 62°; S7-C8-C9-C10 -124° | 0.00
2: H18-N1-C2-C3 159°; C4-C5-C6-S7 -50°; C5-C6-S7-C8 -58°; C6-S7-C8-C9 79°; S7-C8-C9-C10 -120° | 0.12
3: H18-N1-C2-C3 -160°; C4-C5-C6-S7 -120°; C5-C6-S7-C8 50°; C6-S7-C8-C9 -84°; S7-C8-C9-C10 -52° | 0.43
4: H18-N1-C2-C3 157°; C4-C5-C6-S7 65°; C5-C6-S7-C8 61°; C6-S7-C8-C9 -177°; S7-C8-C9-C10 95° | 1.90
5: H18-N1-C2-C3 156°; C4-C5-C6-S7 -112°; C5-C6-S7-C8 62°; C6-S7-C8-C9 -176°; S7-C8-C9-C10 95° | 1.95